# Conformers, calculated (isolated molecules, atoms numbered as in the SMILES, hydrogens last, from a machine-learned potential, ±0.1 kcal/mol)

## C[C@@H](CCS(C)(=O)=O)C1CC1

conformer: shape | relative energy (kcal/mol)
1: C1-C2-C3-C4 -177°; C2-C3-C4-S5 74°; C3-C4-S5-C6 171°; C1-C2-C9-C10 78° | 0.00
2: C1-C2-C3-C4 -176°; C2-C3-C4-S5 -177°; C3-C4-S5-C6 -67°; C1-C2-C9-C10 147° | 0.56
3: C1-C2-C3-C4 -178°; C2-C3-C4-S5 72°; C3-C4-S5-C6 59°; C1-C2-C9-C10 78° | 0.58
4: C1-C2-C3-C4 -57°; C2-C3-C4-S5 -64°; C3-C4-S5-C6 -168°; C1-C2-C9-C10 83° | 0.66
5: C1-C2-C3-C4 -62°; C2-C3-C4-S5 -176°; C3-C4-S5-C6 -180°; C1-C2-C9-C10 83° | 0.77

## O=C(O)N(c1cccs1)[C@@H]1CO1

1: O1-C2-O3-H13 0°; O1-C2-N4-C5 -6°; C2-N4-C5-C6 -97°; C2-N4-C10-C11 -178° | 0.00
2: O1-C2-O3-H13 0°; O1-C2-N4-C5 -9°; C2-N4-C5-C6 -177°; C2-N4-C10-C11 -56° | 0.82
3: O1-C2-O3-H13 -1°; O1-C2-N4-C5 174°; C2-N4-C5-C6 115°; C2-N4-C10-C11 -44° | 1.00
4: O1-C2-O3-H13 2°; O1-C2-N4-C5 10°; C2-N4-C5-C6 159°; C2-N4-C10-C11 133° | 1.75
5: O1-C2-O3-H13 -1°; O1-C2-N4-C5 -11°; C2-N4-C5-C6 12°; C2-N4-C10-C11 -61° | 2.89

## C=CO[C@@H](/C=C\CN)C(=C)C

1: C1-C2-O3-C4 7°; C2-O3-C4-C5 159°; O3-C4-C5-C6 -136°; C5-C6-C7-N8 128°; C6-C7-N8-H20 176° | 0.00
2: C1-C2-O3-C4 -1°; C2-O3-C4-C5 77°; O3-C4-C5-C6 -135°; C5-C6-C7-N8 -126°; C6-C7-N8-H20 67° | 0.36
3: C1-C2-O3-C4 -6°; C2-O3-C4-C5 74°; O3-C4-C5-C6 25°; C5-C6-C7-N8 -113°; C6-C7-N8-H20 67° | 0.66
4: C1-C2-O3-C4 172°; C2-O3-C4-C5 172°; O3-C4-C5-C6 -151°; C5-C6-C7-N8 126°; C6-C7-N8-H20 63° | 0.98
5: C1-C2-O3-C4 -162°; C2-O3-C4-C5 74°; O3-C4-C5-C6 -120°; C5-C6-C7-N8 118°; C6-C7-N8-H20 65° | 1.47

## CCC/N=C/[S@@](C)=O

1: C1-C2-C3-N4 -64°; C2-C3-N4-C5 122°; N4-C5-S6-C7 59° | 0.00
2: C1-C2-C3-N4 177°; C2-C3-N4-C5 119°; N4-C5-S6-C7 50° | 0.27
3: C1-C2-C3-N4 63°; C2-C3-N4-C5 120°; N4-C5-S6-C7 41° | 0.48
4: C1-C2-C3-N4 -63°; C2-C3-N4-C5 -123°; N4-C5-S6-C7 54° | 0.51

## CC(=O)C[C@@H](CC=O)OC(F)(F)F

1: C1-C2-C4-C5 -107°; C2-C4-C5-C6 -61°; C4-C5-C6-C7 -68°; C5-C6-C7-O8 -4°; C4-C5-O9-C10 127° | 0.00
2: C1-C2-C4-C5 -162°; C2-C4-C5-C6 82°; C4-C5-C6-C7 -55°; C5-C6-C7-O8 97°; C4-C5-O9-C10 103° | 0.54
3: C1-C2-C4-C5 93°; C2-C4-C5-C6 53°; C4-C5-C6-C7 -86°; C5-C6-C7-O8 -8°; C4-C5-O9-C10 134° | 0.56
4: C1-C2-C4-C5 -177°; C2-C4-C5-C6 73°; C4-C5-C6-C7 -177°; C5-C6-C7-O8 -139°; C4-C5-O9-C10 101° | 0.58
5: C1-C2-C4-C5 159°; C2-C4-C5-C6 171°; C4-C5-C6-C7 -70°; C5-C6-C7-O8 0°; C4-C5-O9-C10 145° | 0.60

## COC(CNC(C)=O)(OC)c1ccncc1

1: C1-O2-C3-C4 -61°; O2-C3-C4-N5 -59°; C3-C4-N5-C6 -111°; C4-N5-C6-C7 167°; O2-C3-O9-C10 61° | 0.00
2: C1-O2-C3-C4 179°; O2-C3-C4-N5 179°; C3-C4-N5-C6 117°; C4-N5-C6-C7 -172°; O2-C3-O9-C10 -56° | 0.11
3: C1-O2-C3-C4 -53°; O2-C3-C4-N5 82°; C3-C4-N5-C6 -121°; C4-N5-C6-C7 180°; O2-C3-O9-C10 53° | 0.75
4: C1-O2-C3-C4 56°; O2-C3-C4-N5 176°; C3-C4-N5-C6 -103°; C4-N5-C6-C7 171°; O2-C3-O9-C10 -53° | 0.88